One bond to hydrogen stretched or pressed: calculated positions (pm) and forces (nN, ±0.014); atoms in the order of the SMILES, hydrogens last

| molecule | bond | relaxed length (pm) | length (pm) | force on H, away from its neighbour (nN) | energy above the relaxed shape (zJ) |
| --- | --- | --- | --- | --- | --- |
| C=C(C)/C=C\C=C\c1ccc(OC)cc1 | C14–H30 | 107.8 | 129.4 | -6.817 | 90 |

C=C(C)/C=C\C=C\c1ccc(OC)cc1

atom x y z Fx Fy Fz
C1 -363.5 183.2 420.9 -0.070 0.016 -0.009
C2 -280.9 140.9 323.7 0.039 -0.033 -0.050
C3 -138.9 104.5 356.7 -0.037 0.018 0.008
C4 -333.5 131.7 187.8 0.025 -0.008 0.016
C5 -275.1 93.1 71.9 -0.021 -0.004 0.006
C6 -140.1 48.5 45.3 -0.025 0.026 -0.035
C7 -100.8 14.7 -79.2 -0.046 -0.002 -0.047
C8 31.9 -30.7 -119.5 0.096 -0.024 0.026
C9 140.5 -40.2 -30.8 0.003 0.001 0.011
C10 264.2 -83.3 -73.8 -0.105 0.052 0.063
C11 284.3 -118.6 -207.7 0.196 -0.151 -0.436
O12 409.8 -159.3 -239.7 0.034 -0.020 -0.005
C13 432.6 -196.4 -374.3 0.057 -0.013 -0.003
C14 178.6 -110.2 -297.5 0.524 -1.444 -5.835
C15 54.2 -66.4 -252.4 -0.007 -0.064 -0.343
H16 -330.0 191.8 523.2 0.015 0.005 0.036
H17 -466.1 209.8 399.4 0.021 -0.003 0.005
H18 -120.7 118.1 463.0 0.009 -0.001 -0.002
H19 -118.0 0.6 331.4 0.004 -0.022 0.000
H20 -68.5 166.9 301.7 0.013 0.013 -0.005
H21 -437.5 161.0 180.0 -0.006 0.003 -0.002
H22 -338.9 95.8 -15.8 0.004 0.002 -0.002
H23 -69.6 42.4 126.6 0.032 -0.003 0.025
H24 -174.0 21.3 -159.2 0.022 -0.005 0.033
H25 128.1 -13.1 73.2 0.005 -0.005 -0.021
H26 347.8 -90.3 -5.7 0.003 -0.012 -0.029
H27 536.9 -225.6 -380.1 0.037 -0.005 0.040
H28 414.5 -112.7 -441.9 0.017 -0.014 0.002
H29 369.6 -280.6 -403.2 0.023 0.007 -0.004
H30 193.5 -142.0 -422.0 -0.851 1.689 6.550
H31 -27.7 -59.9 -322.9 -0.012 0.004 0.009